Relaxed molecules, calculated positions (Å). Atoms in the order of the SMILES, hydrogens last

atom	x (Å)	y (Å)	z (Å)
O1	-4.072	-0.004	-5.713
N2	-3.280	0.913	-5.875
O3	-3.249	1.652	-6.853
C4	-2.286	1.177	-4.855
C5	-2.235	0.434	-3.745
C6	-1.272	0.659	-2.698
C7	-1.230	-0.099	-1.581
C8	-0.280	0.100	-0.519
C9	-0.253	-0.676	0.584
C10	0.668	-0.555	1.710
C11	0.542	-1.454	2.775
C12	1.385	-1.393	3.874
C13	2.365	-0.415	3.898
N14	3.266	-0.340	5.051
O15	3.109	-1.156	5.948
O16	4.121	0.534	5.045
C17	2.523	0.496	2.862
C18	1.672	0.420	1.773
H19	-1.644	2.004	-5.108
H20	-2.954	-0.368	-3.634
H21	-0.561	1.469	-2.823
H22	-1.944	-0.908	-1.467
H23	0.428	0.911	-0.640
H24	-0.983	-1.475	0.659
H25	-0.229	-2.213	2.740
H26	1.296	-2.081	4.700
H27	3.299	1.242	2.923
H28	1.796	1.128	0.966

Bonds of each atom but hydrogen, with their lengths:
O1: N2 1.222
N2: O1 1.222, O3 1.226, C4 1.448
O3: N2 1.226
C4: N2 1.448, C5 1.337, H19 1.077
C5: C4 1.337, C6 1.440, H20 1.083
C6: C5 1.440, C7 1.351, H21 1.085
C7: C6 1.351, C8 1.439, H22 1.085
C8: C7 1.439, C9 1.349, H23 1.083
C9: C8 1.349, C10 1.460, H24 1.085
C10: C9 1.460, C11 1.399, C18 1.401
C11: C10 1.399, C12 1.386, H25 1.082
C12: C11 1.386, C13 1.385, H26 1.079
C13: C12 1.385, N14 1.465, C17 1.389
N14: C13 1.465, O15 1.223, O16 1.223
O15: N14 1.223
O16: N14 1.223
C17: C13 1.389, C18 1.384, H27 1.078
C18: C10 1.401, C17 1.384, H28 1.081

Double bonds: O1=N2, C4=C5, C6=C7, C8=C9, N14=O15
Aromatic bonds: C10:C11, C10:C18, C11:C12, C12:C13, C13:C17, C17:C18

C4=C5 E: N2 and C6 on opposite sides
C6=C7 E: C5 and C8 on opposite sides
C8=C9 E: C7 and C10 on opposite sides

SMILES: O=[N+]([O-])/C=C/C=C/C=C/c1ccc([N+](=O)[O-])cc1

atom	x (Å)	y (Å)	z (Å)
C1	0.484	-0.270	-3.529
N2	-0.159	-0.531	-2.257
C3	-1.489	0.015	-2.122
C4	0.648	-0.519	-1.147
C5	0.292	-0.191	0.116
C6	1.230	-0.318	1.205
C7	1.005	-0.041	2.509
C8	-0.251	0.429	3.055
C9	-0.413	0.692	4.355
Br10	-2.046	1.296	5.067
H11	0.667	0.799	-3.690
H12	1.437	-0.792	-3.566
H13	-0.144	-0.639	-4.338
H14	-2.016	-0.492	-1.317
H15	-2.034	-0.151	-3.049
H16	-1.476	1.091	-1.908
H17	1.663	-0.847	-1.340
H18	-0.707	0.165	0.322
H19	2.220	-0.672	0.936
H20	1.818	-0.179	3.212
H21	-1.092	0.571	2.388
H22	0.364	0.582	5.097

Bonds of each atom but hydrogen, with their lengths:
C1: N2 1.449, H11 1.096, H12 1.087, H13 1.089
N2: C1 1.449, C3 1.444, C4 1.372
C3: N2 1.444, H14 1.088, H15 1.088, H16 1.097
C4: N2 1.372, C5 1.353, H17 1.084
C5: C4 1.353, C6 1.443, H18 1.080
C6: C5 1.443, C7 1.352, H19 1.085
C7: C6 1.352, C8 1.448, H20 1.084
C8: C7 1.448, C9 1.336, H21 1.083
C9: C8 1.336, Br10 1.881, H22 1.080
Br10: C9 1.881

Double bonds: C4=C5, C6=C7, C8=C9

C4=C5 E: N2 and C6 on opposite sides
C6=C7 Z: C5 and C8 on the same side
C8=C9 E: C7 and Br10 on opposite sides

SMILES: CN(C)/C=C/C=C\C=C\Br

atom	x (Å)	y (Å)	z (Å)
C1	-3.699	0.941	2.548
O2	-2.509	0.895	1.794
C3	-2.774	0.926	0.416
C4	-1.503	0.852	-0.363
C5	-0.293	0.730	0.179
C6	0.980	0.639	-0.614
C7	1.819	1.862	-0.307
O8	2.894	1.835	0.241
C9	1.731	-0.647	-0.339
C10	2.953	-1.003	-1.213
C11	2.491	-2.476	-1.174
C12	1.082	-1.975	-0.784
H13	-3.418	0.924	3.596
H14	-4.263	1.856	2.341
H15	-4.337	0.080	2.331
H16	-3.316	1.847	0.155
H17	-3.426	0.088	0.137
H18	-1.612	0.895	-1.442
H19	-0.201	0.683	1.259
H20	0.726	0.698	-1.680
H21	1.361	2.825	-0.602
H22	2.007	-0.693	0.715
H23	2.846	-0.586	-2.216
H24	3.937	-0.752	-0.827
H25	2.587	-3.065	-2.083
H26	2.959	-3.015	-0.352
H27	0.515	-2.541	-0.048
H28	0.459	-1.822	-1.667

Bonds of each atom but hydrogen, with their lengths:
C1: O2 1.410, H13 1.085, H14 1.095, H15 1.093
O2: C1 1.410, C3 1.404
C3: O2 1.404, C4 1.493, H16 1.100, H17 1.098
C4: C3 1.493, C5 1.331, H18 1.085
C5: C4 1.331, C6 1.503, H19 1.085
C6: C5 1.503, C7 1.515, C9 1.514, H20 1.097
C7: C6 1.515, O8 1.207, H21 1.106
O8: C7 1.207
C9: C6 1.514, C10 1.544, C12 1.544, H22 1.091
C10: C9 1.544, C11 1.544, H23 1.091, H24 1.086
C11: C10 1.544, C12 1.545, H25 1.087, H26 1.089
C12: C9 1.544, C11 1.545, H27 1.088, H28 1.091

Double bonds: C4=C5, C7=O8

C6 [C@@H]: H20, C7, C9 clockwise seen from C5
C4=C5 E: C3 and C6 on opposite sides

SMILES: COC/C=C/[C@@H](C=O)C1CCC1

atom	x (Å)	y (Å)	z (Å)
C1	0.294	-0.190	-3.195
C2	-0.519	-0.734	-2.291
O3	-0.542	-0.530	-0.948
C4	0.505	0.247	-0.384
C5	0.271	1.724	-0.532
C6	-0.861	2.244	-0.985
Br7	-1.138	4.103	-1.103
C8	0.607	-0.120	1.085
C9	-0.666	-0.074	1.958
C10	-0.142	-1.330	2.690
C11	0.780	-1.603	1.480
H12	0.175	-0.483	-4.226
H13	1.050	0.539	-2.956
H14	-1.292	-1.436	-2.569
H15	1.445	-0.023	-0.880
H16	1.078	2.371	-0.205
H17	-1.697	1.658	-1.330
H18	1.397	0.485	1.534
H19	-1.546	-0.302	1.361
H20	-0.847	0.825	2.542
H21	0.434	-1.063	3.574
H22	-0.865	-2.098	2.955
H23	1.789	-1.960	1.672
H24	0.295	-2.250	0.751

Bonds of each atom but hydrogen, with their lengths:
C1: C2 1.332, H12 1.078, H13 1.077
C2: C1 1.332, O3 1.359, H14 1.081
O3: C2 1.359, C4 1.421
C4: O3 1.421, C5 1.503, C8 1.518, H15 1.097
C5: C4 1.503, C6 1.326, H16 1.085
C6: C5 1.326, Br7 1.883, H17 1.078
Br7: C6 1.883
C8: C4 1.518, C9 1.544, C11 1.544, H18 1.092
C9: C8 1.544, C10 1.545, H19 1.088, H20 1.087
C10: C9 1.545, C11 1.546, H21 1.088, H22 1.088
C11: C8 1.544, C10 1.546, H23 1.087, H24 1.089

Double bonds: C1=C2, C5=C6

C4 [C@@H]: H15, C5, C8 clockwise seen from O3
C5=C6 E: C4 and Br7 on opposite sides

SMILES: C=CO[C@@H](/C=C/Br)C1CCC1